Computed binding of pairs of molecules (isolated molecules, best geometry found, against the relaxed molecules far apart, machine-learned potential, ±0.1 kcal/mol)

pair,binding energy (kcal/mol),closest contact
C[C@@H]1C[C@@H]1Br with O (water),3.9,H···O 2.43 Å
c1cscn1 with ClC(Cl)Cl (chloroform),5.7,N···H 2.18 Å

15
C[C@@H]1C[C@@H]1Br and O, binding energy 3.9 kcal/mol
C -0.729 0.157 -1.438
C 0.375 0.961 -0.808
C 1.309 0.298 0.177
C 0.347 1.345 0.638
Br -1.144 0.891 1.756
H -1.586 0.789 -1.673
H -0.377 -0.300 -2.362
H -1.061 -0.641 -0.778
H 0.807 1.721 -1.446
H 1.086 -0.730 0.423
H 2.357 0.560 0.182
H 0.724 2.311 0.930
O -0.445 -2.458 1.174
H -0.844 -3.213 1.607
H -0.818 -1.691 1.618

13
c1cscn1 and ClC(Cl)Cl, binding energy 5.7 kcal/mol
C -1.202 -1.342 -0.351
C -2.543 -1.122 -0.427
S -2.852 0.558 -0.475
C -1.165 0.853 -0.391
N -0.418 -0.214 -0.331
H -0.733 -2.311 -0.306
H -3.339 -1.845 -0.454
H -0.770 1.857 -0.383
Cl 3.961 0.498 -0.433
C 2.523 0.653 0.569
Cl 2.071 2.351 0.748
Cl 2.775 -0.088 2.146
H 1.693 0.149 0.087